Bonds broken and formed, calculated (gas phase, 298.15 K, bond dissociation enthalpies in kcal/mol, ±0.5 kcal/mol):

O=C=CC=CC(=O)O + S -> O=C(O)C=CS + C=C=O; broken C-C in O=C=CC=CC(=O)O 111.7, S-H in S 90.9; formed C-S in O=C(O)C=CS 90.9, C-H in C=C=O 106.0; ΔH 202.6 - 196.9 = 5.7 kcal/mol

O=C=CC=CC1CC1 + [H][H] -> C=CC=C=O + C1CC1; broken C-C in O=C=CC=CC1CC1 111.0, H-H in [H][H] 104.1; formed C-H in C=CC=C=O 112.3, C-H in C1CC1 108.7; ΔH 215.1 - 221.0 = -5.9 kcal/mol

O=C=CC=CC=O + OO -> O=C=CO + O=CC=CO; broken C-C in O=C=CC=CC=O 110.3, O-O in OO 50.1; formed C-O in O=C=CO 87.1, C-O in O=CC=CO 119.0; ΔH 160.4 - 206.1 = -45.7 kcal/mol

O=C=CC=CF + N -> NF + C=CC=C=O; broken F-C in O=C=CC=CF 124.7, N-H in N 107.2; formed F-N in NF 69.7, C-H in C=CC=C=O 112.3; ΔH 231.9 - 182.0 = 49.9 kcal/mol